Reaction enthalpies from bond strengths (calculated, gas phase, 298.15 K, bond dissociation enthalpies in kJ/mol, machine-learned potential, ±2 kJ/mol)

CC(=O)c1cc(C(N)=O)n[nH]1 + ClCl (chlorine) -> CC(=O)c1cc(Cl)n[nH]1 + NC(=O)Cl: ΔH -72.4 kJ/mol
  broken: C-C in CC(=O)c1cc(C(N)=O)n[nH]1 456.0, Cl-Cl in ClCl (chlorine) 242.0
  formed: C-Cl in CC(=O)c1cc(Cl)n[nH]1 417.2, C-Cl in NC(=O)Cl 353.2